Computed geometry of COC(=O)c1cccn1CNc1ccccc1, C13H14N2O2 (isolated molecules, Å, at the energy minimum)

Rotational constants (GHz): 0.759, 0.318, 0.270

31
C13H14N2O2
C -4.536 -0.236 0.164
O -3.407 -0.768 -0.535
C -2.283 -0.829 0.193
O -2.230 -0.462 1.352
C -1.180 -1.377 -0.578
C -1.162 -1.790 -1.900
C 0.134 -2.259 -2.178
C 0.868 -2.116 -1.017
N 0.077 -1.586 -0.047
C 0.528 -1.289 1.316
N 0.572 0.100 1.651
C 1.386 0.983 0.936
C 2.595 0.588 0.359
C 3.397 1.517 -0.294
C 3.016 2.850 -0.385
C 1.813 3.246 0.190
C 1.004 2.325 0.839
H -4.774 -0.853 1.027
H -5.349 -0.247 -0.551
H -4.332 0.779 0.497
H -2.004 -1.747 -2.567
H 0.500 -2.650 -3.110
H 1.897 -2.353 -0.809
H -0.147 -1.773 2.015
H 1.512 -1.742 1.409
H -0.357 0.453 1.820
H 2.925 -0.439 0.425
H 4.329 1.190 -0.734
H 3.643 3.566 -0.895
H 1.496 4.278 0.129
H 0.067 2.639 1.280